Bond dissociation enthalpies of ClCC1C=CCC1 (calculated, isolated molecules, 298.15 K, machine-learned potential, ±0.4 kcal/mol)

bond	radicals formed	bond dissociation enthalpy (kcal/mol)
C-H	ClCC1[C]=CCC1 + [H]	114.1
C-H	ClCC1C=[C]CC1 + [H]	113.7
C-H	Cl[CH]C1C=CCC1 + [H]	97.8
C-H	ClCC1[CH]CC=C1 + [H]	97.1
C-Cl	[Cl] + [CH2]C1C=CCC1	85.5
C-H	ClCC1C=C[CH]C1 + [H]	84.3
C-H	ClC[C]1C=CCC1 + [H]	82.6
C-C	[CH2]Cl + [CH]1C=CCC1	73.3